**Calculated conformers (isolated molecules, atoms numbered as in the SMILES, hydrogens last, machine-learned potential, ±0.1 kcal/mol)**

c1nc2c(s1)[C@H]1NCC[C@H]1CC2:

| conformer | shape | energy above the lowest (kcal/mol) |
| --- | --- | --- |
| 1 | differs in other angles | 0.00 |
| 2 | differs in other angles | 0.31 |
| 3 | differs in other angles | 0.73 |

c1nc2c(s1)[C@H]1NCC[C@@H]1CC2:

| conformer | shape | energy above the lowest (kcal/mol) |
| --- | --- | --- |
| 1 | differs in other angles | 0.00 |
| 2 | differs in other angles | 0.86 |

c1nc2c(s1)[C@H]1NCOC[C@H]1CC2:

| conformer | shape | energy above the lowest (kcal/mol) |
| --- | --- | --- |
| 1 | C4 on C6 equatorial; C12 on C11 axial | 0.00 |
| 2 | differs in other angles | 1.14 |
| 3 | differs in other angles | 2.76 |
| 4 | differs in other angles | 3.01 |
| 5 | differs in other angles | 4.14 |

c1nc2c(s1)[C@H]1NCOC[C@@H]1CC2:

| conformer | shape | energy above the lowest (kcal/mol) |
| --- | --- | --- |
| 1 | C4 on C6 equatorial; C12 on C11 equatorial | 0.00 |
| 2 | C4 on C6 equatorial; C12 on C11 equatorial | 4.50 |
| 3 | differs in other angles | 6.84 |

c1nc2c(s1)CCC[C@H]2NCC1CCCC1:

| conformer | shape | energy above the lowest (kcal/mol) |
| --- | --- | --- |
| 1 | C8-C9-N10-C11 -81°; C9-N10-C11-C12 -177°; N10-C11-C12-C13 -178° | 0.00 |
| 2 | C8-C9-N10-C11 -76°; C9-N10-C11-C12 -175°; N10-C11-C12-C13 179° | 0.35 |
| 3 | C8-C9-N10-C11 -81°; C9-N10-C11-C12 -67°; N10-C11-C12-C13 -176° | 1.08 |
| 4 | C8-C9-N10-C11 -78°; C9-N10-C11-C12 -52°; N10-C11-C12-C13 -167° | 1.16 |
| 5 | C8-C9-N10-C11 -153°; C9-N10-C11-C12 -176°; N10-C11-C12-C13 65° | 1.54 |

c1nc2c(s1)CCCCC2:

| conformer | shape | energy above the lowest (kcal/mol) |
| --- | --- | --- |
| 1 | differs in other angles | 0.00 |
| 2 | differs in other angles | 1.50 |